Bonds broken and formed, computed (isolated molecules, 298.15 K, bond dissociation enthalpies in kJ/mol, from a machine-learned potential, ±2 kJ/mol)

CC(C)C(C)CCO + methane, C -> CCC(CCO)C(C)C + hydrogen, [H][H]
Broken: C-H in CC(C)C(C)CCO 420.7, C-H in methane, C 438.0
Formed: C-C in CCC(CCO)C(C)C 365.8, H-H in hydrogen, [H][H] 435.4
ΔH = 858.7 - 801.2 = 57.5 kJ/mol